**Reaction enthalpies from bond strengths, computed (isolated molecules, 298.15 K, bond dissociation enthalpies in kJ/mol, from a machine-learned potential, ±2 kJ/mol)**

CS(=O)(=O)COCCO + CCl → C + CS(=O)(=O)COC(Cl)CO; broken H-C in CS(=O)(=O)COCCO 403, C-Cl in CCl 350; formed H-C in C 438, C-Cl in CS(=O)(=O)COC(Cl)CO 351; ΔH 753 - 789 = -36 kJ/mol

CS(=O)(=O)COC[N+](=O)[O-] + N → CS(=O)(=O)CN + O=[N+]([O-])CO; broken C-O in CS(=O)(=O)COC[N+](=O)[O-] 356, N-H in N 449; formed C-N in CS(=O)(=O)CN 376, O-H in O=[N+]([O-])CO 453; ΔH 805 - 829 = -24 kJ/mol

CS(=O)(=O)COCc1ccc(C#N)cc1 + ClCl → CS(=O)(=O)COCc1ccc(C#N)c(Cl)c1 + Cl; broken C-H in CS(=O)(=O)COCc1ccc(C#N)cc1 479, Cl-Cl in ClCl 242; formed C-Cl in CS(=O)(=O)COCc1ccc(C#N)c(Cl)c1 402, H-Cl in Cl 431; ΔH 721 - 833 = -112 kJ/mol

CS(=O)COCS + O → OOCS + CS(C)=O; broken O-C in CS(=O)COCS 355, O-H in O 496; formed O-O in OOCS 187, C-H in CS(C)=O 425; ΔH 851 - 612 = 239 kJ/mol